Bond lengths and angles, calculated (isolated molecules, atoms numbered as in the SMILES, hydrogens last):

C=C(/C=C\C#CC)C(F)(F)F:

bond: length (Å)
C1=C2: 1.338
C2-C3: 1.462
C3=C4: 1.347
C4-C5: 1.420
C5#C6: 1.210
C6-C7: 1.458
C2-C8: 1.505
C8-F9: 1.343
C8-F10: 1.341
C8-F11: 1.332

angle: value (degrees)
C1-C2-C3: 127.4
C1-C2-C8: 119.2
C3-C2-C8: 113.3
C2-C3-C4: 128.2
C3-C4-C5: 127.0
C4-C5-C6: 176.7
C5-C6-C7: 179.0
C2-C8-F9: 111.1
C2-C8-F10: 111.2
C2-C8-F11: 113.3
F9-C8-F10: 106.5
F9-C8-F11: 107.2
F10-C8-F11: 107.2

OC[C@H]1CCC[C@H](Br)N1:

bond: length (Å)
O1-C2: 1.421
C2-C3: 1.514
C3-C4: 1.520
C4-C5: 1.526
C5-C6: 1.523
C6-C7: 1.514
C7-Br8: 2.077
C7-N9: 1.392
N9-C3: 1.455

angle: value (degrees)
O1-C2-C3: 111.9
C2-C3-C4: 112.3
C2-C3-N9: 108.2
C4-C3-N9: 109.4
C3-C4-C5: 110.3
C4-C5-C6: 110.5
C5-C6-C7: 111.8
C6-C7-Br8: 106.9
C6-C7-N9: 112.6
Br8-C7-N9: 112.4
C7-N9-C3: 116.7

CS(=O)(=O)C[P@H][C@H]1CO1:

bond: length (Å)
C1-S2: 1.766
S2=O3: 1.437
S2=O4: 1.432
S2-C5: 1.773
C5-P6: 1.857
P6-C7: 1.825
C7-C8: 1.464
C8-O9: 1.428
O9-C7: 1.435

angle: value (degrees)
C1-S2-O3: 107.8
C1-S2-O4: 108.2
C1-S2-C5: 104.0
O3-S2-O4: 120.1
O3-S2-C5: 107.2
O4-S2-C5: 108.4
S2-C5-P6: 111.7
C5-P6-C7: 98.3
P6-C7-C8: 120.9
P6-C7-O9: 117.5
C8-C7-O9: 59.0
C7-C8-O9: 59.5
C8-O9-C7: 61.5

CS(=O)(=O)C[P@H][C@@H]1CO1:

bond: length (Å)
C1-S2: 1.767
S2=O3: 1.435
S2=O4: 1.434
S2-C5: 1.774
C5-P6: 1.858
P6-C7: 1.829
C7-C8: 1.466
C8-O9: 1.425
O9-C7: 1.440

angle: value (degrees)
C1-S2-O3: 107.9
C1-S2-O4: 108.0
C1-S2-C5: 103.5
O3-S2-O4: 119.7
O3-S2-C5: 108.7
O4-S2-C5: 107.9
S2-C5-P6: 114.2
C5-P6-C7: 98.8
P6-C7-C8: 118.1
P6-C7-O9: 111.6
C8-C7-O9: 58.7
C7-C8-O9: 59.7
C8-O9-C7: 61.5

CN(C)c1[nH]nc2c1[C@H](/N=N/c1cnco1)CN[C@]2(N)O:

bond: length (Å)
C1-N2: 1.462
N2-C3: 1.458
N2-C4: 1.399
C4:N5: 1.355
N5:N6: 1.349
N6:C7: 1.324
C7:C8: 1.406
C8-C9: 1.494
C9-N10: 1.471
N10=N11: 1.250
N11-C12: 1.392
C12:C13: 1.359
C13:N14: 1.384
N14:C15: 1.293
C15:O16: 1.347
C9-C17: 1.541
C17-N18: 1.455
N18-C19: 1.451
C19-N20: 1.439
C19-O21: 1.416
C8:C4: 1.388
O16:C12: 1.364
C19-C7: 1.503

angle: value (degrees)
C1-N2-C3: 111.6
C1-N2-C4: 113.3
C3-N2-C4: 114.3
N2-C4-N5: 118.9
N2-C4-C8: 135.3
N5-C4-C8: 105.7
C4-N5-N6: 113.7
N5-N6-C7: 103.5
N6-C7-C8: 112.9
N6-C7-C19: 123.5
C8-C7-C19: 123.5
C7-C8-C9: 122.2
C7-C8-C4: 104.1
C9-C8-C4: 133.5

C#C[C@H](O)C(=O)C[S@](C)=O:

bond: length (Å)
C1#C2: 1.204
C2-C3: 1.464
C3-O4: 1.403
C3-C5: 1.537
C5=O6: 1.207
C5-C7: 1.513
C7-S8: 1.824
S8-C9: 1.789
S8=O10: 1.494

angle: value (degrees)
C1-C2-C3: 177.3
C2-C3-O4: 109.1
C2-C3-C5: 107.2
O4-C3-C5: 112.5
C3-C5-O6: 121.6
C3-C5-C7: 116.5
O6-C5-C7: 121.9
C5-C7-S8: 109.7
C7-S8-C9: 98.0
C7-S8-O10: 106.4
C9-S8-O10: 105.9